**Computed reaction thermochemistry (gas phase, 298.15 K, from a machine-learned potential, ±3 kJ/mol)**

reaction	type	ΔH (kJ/mol)	Gibbs energy of reaction (kJ/mol)
C(=CC1CCCCC1)c1ncc[nH]1 + C = C=CC1CCCCC1 + Cc1ncc[nH]1	exchange of groups with methane	30	19
C(=CC1CCCCC1)c1ncc[nH]1 + BrBr = BrC(c1ncc[nH]1)C(Br)C1CCCCC1	addition of bromine to the C=C bond	-107	-55
CSN1CCOC(Cl)C1 + ClCl = CSN1CC(Cl)OCC1Cl + Cl	chlorination of a saturated carbon	-142	-138
CSN1CCOC(Cl)C1 + O = CSN1CCOC(O)C1 + Cl	exchange of chlorine for hydroxyl	-3	2
CC(C)c1cnc([N+](=O)[O-])cn1 + O[N+](=O)[O-] = CC(C)c1ncc([N+](=O)[O-])nc1[N+](=O)[O-] + O	nitration of the aromatic ring with nitric acid	-93	-88
CC(C)c1cnc([N+](=O)[O-])cn1 + ClCl = CC(CCl)c1cnc([N+](=O)[O-])cn1 + Cl	chlorination of a saturated carbon	-119	-116
CCCOC(=O)CC(C)C + ClCl = CCCOC(=O)C(Cl)C(C)C + Cl	chlorination of a saturated carbon	-113	-108
CCCOC(=O)CC(C)C + ClCl = CC(C)CC(=O)OCCCCl + Cl	chlorination of a saturated carbon	-121	-116
CS(=O)C1CC=CCC1 + [H][H] = CS(=O)C1CCCCC1	hydrogenation of the C=C bond	-118	-80
CS(=O)C1CC=CCC1 + ClCl = CS(=O)C1CCC=CC1Cl + Cl	chlorination of a saturated carbon	-122	-119
N#CN1CCOC(c2ccccc2)C1 + ClCl = N#CN1CCOC(c2ccc(Cl)cc2)C1 + Cl	chlorination of the aromatic ring	-122	-119
N#CN1CCOC(c2ccccc2)C1 + ClCl = N#CN1CCOC(c2cccc(Cl)c2)C1 + Cl	chlorination of the aromatic ring	-122	-120
O=[N+]([O-])C1COC(F)C1 + ClCl = O=[N+]([O-])C1COC(F)(Cl)C1 + Cl	chlorination of a saturated carbon	-117	-114
O=[N+]([O-])C1COC(F)C1 + ClCl = O=[N+]([O-])C1(Cl)COC(F)C1 + Cl	chlorination of a saturated carbon	-100	-97
OCC(CC1CO1)C1CC1 + [H][H] = CCCC(CO)CC1CO1	opening of the three-membered ring with hydrogen	-149	-117
OCC(CC1CO1)C1CC1 + ClCl = OCC(CC1OC1Cl)C1CC1 + Cl	chlorination of a saturated carbon	-125	-124